Conformers, calculated (gas phase, atoms numbered as in the SMILES, hydrogens last, machine-learned potential, ±0.004 eV)

CC/C=C\C=N\[S@](C)=O

| conformer | shape | relative energy (eV) |
| --- | --- | --- |
| 1 | C1-C2-C3-C4 120°; C3-C4-C5-N6 178°; C5-N6-S7-C8 121° | 0.000 |
| 2 | C1-C2-C3-C4 -121°; C3-C4-C5-N6 179°; C5-N6-S7-C8 121° | 0.001 |
| 3 | C1-C2-C3-C4 -111°; C3-C4-C5-N6 178°; C5-N6-S7-C8 121° | 0.002 |
| 4 | C1-C2-C3-C4 -92°; C3-C4-C5-N6 18°; C5-N6-S7-C8 122° | 0.105 |
| 5 | C1-C2-C3-C4 -139°; C3-C4-C5-N6 -22°; C5-N6-S7-C8 121° | 0.118 |

O=C(O)[C@H]1OCCCS[C@H]1B(O)O

| conformer | shape | relative energy (eV) |
| --- | --- | --- |
| 1 | O1-C2-O3-H14 0°; O1-C2-C4-O5 -146°; S9-C10-B11-O12 -17°; C10-B11-O12-H23 4°; C10-B11-O13-H24 178° | 0.000 |
| 2 | O1-C2-O3-H14 2°; O1-C2-C4-O5 -164°; S9-C10-B11-O12 168°; C10-B11-O12-H23 179°; C10-B11-O13-H24 1° | 0.045 |
| 3 | O1-C2-O3-H14 -2°; O1-C2-C4-O5 18°; S9-C10-B11-O12 -10°; C10-B11-O12-H23 0°; C10-B11-O13-H24 -180° | 0.061 |
| 4 | O1-C2-O3-H14 177°; O1-C2-C4-O5 -175°; S9-C10-B11-O12 2°; C10-B11-O12-H23 -179°; C10-B11-O13-H24 -178°; hydrogen bond O3-H···O5 1.90 Å | 0.227 |

O=C(O)[C@H]1OCCCS[C@@H]1B(O)O

| conformer | shape | relative energy (eV) |
| --- | --- | --- |
| 1 | O1-C2-O3-H14 0°; O1-C2-C4-O5 -87°; S9-C10-B11-O12 32°; C10-B11-O12-H23 -5°; C10-B11-O13-H24 -179° | 0.000 |
| 2 | O1-C2-O3-H14 0°; O1-C2-C4-O5 161°; S9-C10-B11-O12 32°; C10-B11-O12-H23 -6°; C10-B11-O13-H24 -5°; hydrogen bond O13-H···O1 1.78 Å | 0.054 |
| 3 | O1-C2-O3-H14 180°; O1-C2-C4-O5 -165°; S9-C10-B11-O12 -77°; C10-B11-O12-H23 180°; C10-B11-O13-H24 -179°; hydrogen bond O3-H···O5 1.96 Å | 0.127 |
| 4 | O1-C2-O3-H14 1°; O1-C2-C4-O5 -97°; S9-C10-B11-O12 -113°; C10-B11-O12-H23 -179°; C10-B11-O13-H24 -180° | 0.355 |

O=C[C@H](Cl)/C=C/C(F)F

| conformer | shape | relative energy (eV) |
| --- | --- | --- |
| 1 | O1-C2-C3-Cl4 128°; C2-C3-C5-C6 -128°; C5-C6-C7-F8 -123° | 0.000 |
| 2 | O1-C2-C3-Cl4 -126°; C2-C3-C5-C6 -119°; C5-C6-C7-F8 -7° | 0.021 |
| 3 | O1-C2-C3-Cl4 136°; C2-C3-C5-C6 -122°; C5-C6-C7-F8 130° | 0.028 |
| 4 | O1-C2-C3-Cl4 140°; C2-C3-C5-C6 127°; C5-C6-C7-F8 -9° | 0.030 |
| 5 | O1-C2-C3-Cl4 -133°; C2-C3-C5-C6 -16°; C5-C6-C7-F8 -120° | 0.037 |